**Calculated effects of one substituent (isolated molecules, 298.15 K, machine-learned potential, ±0.6 kcal/mol)**

Bond dissociation enthalpy

substituent	molecule	product	bond dissociation enthalpy (kcal/mol)
tert-butyl	CN(C)c1cccc2ccc(C(C)(C)C)cc12	CN(C)c1cccc2[c]cc(C(C)(C)C)cc12 + [H]	112.7
isopropyl	CC(C)c1ccc2cccc(N(C)C)c2c1	CC(C)c1c[c]c2cccc(N(C)C)c2c1 + [H]	112.7
ethyl	CCc1ccc2cccc(N(C)C)c2c1	CCc1c[c]c2cccc(N(C)C)c2c1 + [H]	112.8
methyl	Cc1ccc2cccc(N(C)C)c2c1	Cc1c[c]c2cccc(N(C)C)c2c1 + [H]	112.8
vinyl	C=Cc1ccc2cccc(N(C)C)c2c1	C=Cc1c[c]c2cccc(N(C)C)c2c1 + [H]	112.9
hydroxymethyl	CN(C)c1cccc2ccc(CO)cc12	CN(C)c1cccc2[c]cc(CO)cc12 + [H]	112.9
amino	CN(C)c1cccc2ccc(N)cc12	CN(C)c1cccc2[c]cc(N)cc12 + [H]	112.9
acetyl	CC(=O)c1ccc2cccc(N(C)C)c2c1	CC(=O)c1c[c]c2cccc(N(C)C)c2c1 + [H]	112.9
H	CN(C)c1cccc2ccccc12	CN(C)c1cccc2[c]cccc12 + [H]	112.9
methoxy	COc1ccc2cccc(N(C)C)c2c1	COc1c[c]c2cccc(N(C)C)c2c1 + [H]	113.0
mercapto	CN(C)c1cccc2ccc(S)cc12	CN(C)c1cccc2[c]cc(S)cc12 + [H]	113.0
formyl	CN(C)c1cccc2ccc(C=O)cc12	CN(C)c1cccc2[c]cc(C=O)cc12 + [H]	113.0
bromo	CN(C)c1cccc2ccc(Br)cc12	CN(C)c1cccc2[c]cc(Br)cc12 + [H]	113.1
hydroxy	CN(C)c1cccc2ccc(O)cc12	CN(C)c1cccc2[c]cc(O)cc12 + [H]	113.1
methoxycarbonyl	COC(=O)c1ccc2cccc(N(C)C)c2c1	COC(=O)c1c[c]c2cccc(N(C)C)c2c1 + [H]	113.2
carboxy	CN(C)c1cccc2ccc(C(=O)O)cc12	CN(C)c1cccc2[c]cc(C(=O)O)cc12 + [H]	113.3
acetoxy	CC(=O)Oc1ccc2cccc(N(C)C)c2c1	CC(=O)Oc1c[c]c2cccc(N(C)C)c2c1 + [H]	113.3
methylsulfonyl	CN(C)c1cccc2ccc(S(C)(=O)=O)cc12	CN(C)c1cccc2[c]cc(S(C)(=O)=O)cc12 + [H]	113.3
trifluoromethyl	CN(C)c1cccc2ccc(C(F)(F)F)cc12	CN(C)c1cccc2[c]cc(C(F)(F)F)cc12 + [H]	113.5
cyano	CN(C)c1cccc2ccc(C#N)cc12	CN(C)c1cccc2[c]cc(C#N)cc12 + [H]	113.5

substituent	molecule	product	bond dissociation enthalpy (kcal/mol)
amino	NCC#CCS	[C]#CCN + [CH2]S	116.0
methyl	CCC#CCS	[C]#CCC + [CH2]S	116.2
ethyl	CCCC#CCS	[C]#CCCC + [CH2]S	116.3
hydroxymethyl	OCCC#CCS	[C]#CCCO + [CH2]S	116.5
tert-butyl	CC(C)(C)CC#CCS	[C]#CCC(C)(C)C + [CH2]S	116.6
cyclopropyl	SCC#CCC1CC1	[CH2]S + [C]#CCC1CC1	116.6
vinyl	C=CCC#CCS	[C]#CCC=C + [CH2]S	116.8
methylthio	CSCC#CCS	[C]#CCSC + [CH2]S	117.0
formyl	O=CCC#CCS	[C]#CCC=O + [CH2]S	117.0
acetamido	CC(=O)NCC#CCS	[C]#CCNC(C)=O + [CH2]S	117.2
acetyl	CC(=O)CC#CCS	[C]#CCC(C)=O + [CH2]S	117.3
fluoro	FCC#CCS	[C]#CCF + [CH2]S	117.3
acetoxy	CC(=O)OCC#CCS	[C]#CCOC(C)=O + [CH2]S	117.3
methoxycarbonyl	COC(=O)CC#CCS	[C]#CCC(=O)OC + [CH2]S	117.3
chloro	SCC#CCCl	[CH2]S + [C]#CCCl	117.4
carboxy	O=C(O)CC#CCS	[C]#CCC(=O)O + [CH2]S	117.4
benzyl	SCC#CCCc1ccccc1	[CH2]S + [C]#CCCc1ccccc1	117.5
bromo	SCC#CCBr	[CH2]S + [C]#CCBr	117.5
cyano	N#CCC#CCS	[C]#CCC#N + [CH2]S	117.8
nitro	O=[N+]([O-])CC#CCS	[C]#CC[N+](=O)[O-] + [CH2]S	118.3

Deprotonation enthalpy

substituent	molecule	product	deprotonation enthalpy (kcal/mol)
methylsulfonyl	CC(C)CNS(=O)(=O)c1cccc(S(C)(=O)=O)c1	CC(C)C[N-]S(=O)(=O)c1cccc(S(C)(=O)=O)c1	334.5
trifluoromethyl	CC(C)CNS(=O)(=O)c1cccc(C(F)(F)F)c1	CC(C)C[N-]S(=O)(=O)c1cccc(C(F)(F)F)c1	336.5
acetyl	CC(=O)c1cccc(S(=O)(=O)NCC(C)C)c1	CC(=O)c1cccc(S(=O)(=O)[N-]CC(C)C)c1	337.2
carbamoyl	CC(C)CNS(=O)(=O)c1cccc(C(N)=O)c1	CC(C)C[N-]S(=O)(=O)c1cccc(C(N)=O)c1	337.4
bromo	CC(C)CNS(=O)(=O)c1cccc(Br)c1	CC(C)C[N-]S(=O)(=O)c1cccc(Br)c1	338.1
chloro	CC(C)CNS(=O)(=O)c1cccc(Cl)c1	CC(C)C[N-]S(=O)(=O)c1cccc(Cl)c1	338.4
methoxycarbonyl	COC(=O)c1cccc(S(=O)(=O)NCC(C)C)c1	COC(=O)c1cccc(S(=O)(=O)[N-]CC(C)C)c1	339.0
hydroxymethyl	CC(C)CNS(=O)(=O)c1cccc(CO)c1	CC(C)C[N-]S(=O)(=O)c1cccc(CO)c1	339.5
mercapto	CC(C)CNS(=O)(=O)c1cccc(S)c1	CC(C)C[N-]S(=O)(=O)c1cccc(S)c1	339.7
methylthio	CSc1cccc(S(=O)(=O)NCC(C)C)c1	CSc1cccc(S(=O)(=O)[N-]CC(C)C)c1	340.6
hydroxy	CC(C)CNS(=O)(=O)c1cccc(O)c1	CC(C)C[N-]S(=O)(=O)c1cccc(O)c1	341.0
aminomethyl	CC(C)CNS(=O)(=O)c1cccc(CN)c1	CC(C)C[N-]S(=O)(=O)c1cccc(CN)c1	341.2
acetoxy	CC(=O)Oc1cccc(S(=O)(=O)NCC(C)C)c1	CC(=O)Oc1cccc(S(=O)(=O)[N-]CC(C)C)c1	341.2
vinyl	C=Cc1cccc(S(=O)(=O)NCC(C)C)c1	C=Cc1cccc(S(=O)(=O)[N-]CC(C)C)c1	341.4
H	CC(C)CNS(=O)(=O)c1ccccc1	CC(C)C[N-]S(=O)(=O)c1ccccc1	342.3
tert-butyl	CC(C)CNS(=O)(=O)c1cccc(C(C)(C)C)c1	CC(C)C[N-]S(=O)(=O)c1cccc(C(C)(C)C)c1	342.7
ethyl	CCc1cccc(S(=O)(=O)NCC(C)C)c1	CCc1cccc(S(=O)(=O)[N-]CC(C)C)c1	342.7
methyl	Cc1cccc(S(=O)(=O)NCC(C)C)c1	Cc1cccc(S(=O)(=O)[N-]CC(C)C)c1	343.0
amino	CC(C)CNS(=O)(=O)c1cccc(N)c1	CC(C)C[N-]S(=O)(=O)c1cccc(N)c1	344.0
dimethylamino	CC(C)CNS(=O)(=O)c1cccc(N(C)C)c1	CC(C)C[N-]S(=O)(=O)c1cccc(N(C)C)c1	344.3